Reaction enthalpies from bond strengths, calculated (gas phase, 298.15 K, bond dissociation enthalpies in kJ/mol, ±2 kJ/mol):

C#CCC=CCC(C)=O + hydrogen ([H][H]) -> methane (C) + C#CCC=CCC=O: ΔH -22.6 kJ/mol
  broken: C-C in C#CCC=CCC(C)=O 352.2, H-H in hydrogen ([H][H]) 435.4
  formed: C-H in methane (C) 438.0, C-H in C#CCC=CCC=O 372.2

C#CCC=CCC=[N+]=[N-] + hydrogen sulfide (S) -> [N-]=[N+]=CCS + allylacetylene (C#CCC=C): ΔH 26.1 kJ/mol
  broken: C-C in C#CCC=CCC=[N+]=[N-] 349.2, S-H in hydrogen sulfide (S) 380.5
  formed: C-S in [N-]=[N+]=CCS 234.7, C-H in allylacetylene (C#CCC=C) 468.9

C#CCC=CC[N+](=O)[O-] + hydrogen ([H][H]) -> nitromethane (C[N+](=O)[O-]) + allylacetylene (C#CCC=C): ΔH -30.2 kJ/mol
  broken: C-C in C#CCC=CC[N+](=O)[O-] 426.0, H-H in hydrogen ([H][H]) 435.4
  formed: C-H in nitromethane (C[N+](=O)[O-]) 422.7, C-H in allylacetylene (C#CCC=C) 468.9